Calculated conformers (isolated molecules, atoms numbered as in the SMILES, hydrogens last, ±0.4 kJ/mol)

CS(=O)(=O)CNC(=O)C[N+](=O)[O-]:

conformer: shape, energy above the lowest (kJ/mol)
1: C1-S2-C5-N6 67°; S2-C5-N6-C7 -99°; C5-N6-C7-O8 -2°; N6-C7-C9-N10 -37°; C7-C9-N10-O11 66°; hydrogen bond N6-H···O11 2.06 Å, 0.0
2: C1-S2-C5-N6 69°; S2-C5-N6-C7 -102°; C5-N6-C7-O8 -8°; N6-C7-C9-N10 -112°; C7-C9-N10-O11 -140°, 2.8
3: C1-S2-C5-N6 -72°; S2-C5-N6-C7 97°; C5-N6-C7-O8 5°; N6-C7-C9-N10 -143°; C7-C9-N10-O11 70°, 10.8
4: C1-S2-C5-N6 -66°; S2-C5-N6-C7 -91°; C5-N6-C7-O8 -16°; N6-C7-C9-N10 -46°; C7-C9-N10-O11 62°; hydrogen bond N6-H···O11 2.01 Å, 11.2

CO[C@]1(C#Cc2cccc3ccncc23)C[C@H]2CCCC[C@@H]2O1:

1: C1-O2-C3-C4 -63°; C16 on C17 equatorial; O23 on C22 equatorial, 0.0
2: C1-O2-C3-C4 -60°; C16 on C17 equatorial; O23 on C22 equatorial, 0.4
3: C1-O2-C3-C4 -178°; C16 on C17 equatorial; O23 on C22 equatorial, 11.7
4: C1-O2-C3-C4 49°; C16 on C17 equatorial; O23 on C22 equatorial, 14.7
5: C1-O2-C3-C4 49°; C16 on C17 equatorial; O23 on C22 equatorial, 15.4

CO[C@]1(C#Cc2cccc3ccncc23)C[C@@H]2CCCC[C@@H]2O1:

1: C1-O2-C3-C4 -58°; C16 on C17 axial; O23 on C22 equatorial, 0.0
2: C1-O2-C3-C4 -58°; C16 on C17 axial; O23 on C22 equatorial, 0.5
3: C1-O2-C3-C4 -58°; C16 on C17 axial; O23 on C22 equatorial, 0.6
4: C1-O2-C3-C4 -59°, 13.8
5: C1-O2-C3-C4 58°; C16 on C17 axial; O23 on C22 equatorial, 14.8